## Electron affinities of radicals (computed, gas phase, 298.15 K, from a machine-learned potential, ±2 kJ/mol)

| radical | anion | electron affinity (kJ/mol) |
| --- | --- | --- |
| [CH2]S(=O)(=O)CCC(CC(N)=O)S(C)(=O)=O | [CH2-]S(=O)(=O)CCC(CC(N)=O)S(C)(=O)=O | 286 |
| CS(=O)(=O)[CH]CC(CC(N)=O)S(C)(=O)=O | CS(=O)(=O)[CH-]CC(CC(N)=O)S(C)(=O)=O | 258 |
| CS(=O)(=O)CC[C](CC(N)=O)S(C)(=O)=O | CS(=O)(=O)CC[C-](CC(N)=O)S(C)(=O)=O | 242 |
| CS(=O)(=O)CCC([CH]C(N)=O)S(C)(=O)=O | CS(=O)(=O)CCC([CH-]C(N)=O)S(C)(=O)=O | 267 |
| CS(=O)(=O)CCC(CC([NH])=O)S(C)(=O)=O | CS(=O)(=O)CCC(CC([NH-])=O)S(C)(=O)=O | 363 |
| [CH2]S(=O)(=O)C(CCS(C)(=O)=O)CC(N)=O | [CH2-]S(=O)(=O)C(CCS(C)(=O)=O)CC(N)=O | 280 |
| CS(=O)(=O)[CH]CC(CN)S(C)(=O)=O | CS(=O)(=O)[CH-]CC(CN)S(C)(=O)=O | 261 |
| CS(=O)(=O)CC[C](CN)S(C)(=O)=O | CS(=O)(=O)CC[C-](CN)S(C)(=O)=O | 223 |
| CS(=O)(=O)CCC(C[NH])S(C)(=O)=O | CS(=O)(=O)CCC(C[NH-])S(C)(=O)=O | 176 |
| [CH2]S(=O)(=O)C(CN)CCS(C)(=O)=O | [CH2-]S(=O)(=O)C(CN)CCS(C)(=O)=O | 263 |
| [CH2]S(=O)(=O)CCC(C[N+](=O)[O-])C(F)(F)F | [CH2-]S(=O)(=O)CCC(C[N+](=O)[O-])C(F)(F)F | 272 |
| CS(=O)(=O)[CH]CC(C[N+](=O)[O-])C(F)(F)F | CS(=O)(=O)[CH-]CC(C[N+](=O)[O-])C(F)(F)F | 259 |
| [CH2]S(=O)(=O)CCC(O)CS(C)(=O)=O | [CH2-]S(=O)(=O)CCC(O)CS(C)(=O)=O | 274 |
| CS(=O)(=O)[CH]CC(O)CS(C)(=O)=O | CS(=O)(=O)[CH-]CC(O)CS(C)(=O)=O | 256 |
| CS(=O)(=O)CCC([O])CS(C)(=O)=O | CS(=O)(=O)CCC([O-])CS(C)(=O)=O | 327 |
| CS(=O)(=O)[CH]C(O)CCS(C)(=O)=O | CS(=O)(=O)[CH-]C(O)CCS(C)(=O)=O | 261 |
| [CH2]S(=O)(=O)CC(O)CCS(C)(=O)=O | [CH2-]S(=O)(=O)CC(O)CCS(C)(=O)=O | 271 |